## Effects of one substituent, computed (isolated molecules, 298.15 K, from a machine-learned potential, ±0.6 kcal/mol)

### Bond dissociation enthalpy

substituent,molecule,product,bond dissociation enthalpy (kcal/mol)
hydroxy,Cc1ccc(C(O)C(=O)CO)cc1,Cc1ccc([CH]C(=O)CO)cc1 + [OH],78.2
acetyl,CC(=O)CC(=O)C(O)c1ccc(C)cc1,CC(=O)CC(=O)[CH]c1ccc(C)cc1 + [OH],79.7
propynyl,CC#CCC(=O)C(O)c1ccc(C)cc1,CC#CCC(=O)[CH]c1ccc(C)cc1 + [OH],80.1
H,CC(=O)C(O)c1ccc(C)cc1,CC(=O)[CH]c1ccc(C)cc1 + [OH],80.6
allyl,C=CCCC(=O)C(O)c1ccc(C)cc1,C=CCCC(=O)[CH]c1ccc(C)cc1 + [OH],81.6

substituent,molecule,product,bond dissociation enthalpy (kcal/mol)
tert-butyl,CC(C)(C)c1ccc2cccc(O)c2c1,CC(C)(C)c1c[c]c2cccc(O)c2c1 + [H],112.8
benzyl,Oc1cccc2ccc(Cc3ccccc3)cc12,Oc1cccc2[c]cc(Cc3ccccc3)cc12 + [H],113.0
acetyl,CC(=O)c1ccc2cccc(O)c2c1,CC(=O)c1c[c]c2cccc(O)c2c1 + [H],113.1
H,Oc1cccc2ccccc12 (1-hydroxynaphthalene),Oc1cccc2[c]cccc12 + [H],113.1
trifluoromethyl,Oc1cccc2ccc(C(F)(F)F)cc12,Oc1cccc2[c]cc(C(F)(F)F)cc12 + [H],113.7

### Loss of hydrogen from the alcohol

substituent,molecule,product,reaction enthalpy (kcal/mol)
cyclopropyl,CN(C)COC(=O)C(O)C1CC1,CN(C)COC(=O)C(=O)C1CC1 + [H][H],19.7
bromo,CN(C)COC(=O)C(O)Br,CN(C)COC(=O)C(=O)Br + [H][H],21.0
benzyl,CN(C)COC(=O)C(O)Cc1ccccc1,CN(C)COC(=O)C(=O)Cc1ccccc1 + [H][H],21.7
isopropyl,CC(C)C(O)C(=O)OCN(C)C,CC(C)C(=O)C(=O)OCN(C)C + [H][H],22.3
ethynyl,C#CC(O)C(=O)OCN(C)C,C#CC(=O)C(=O)OCN(C)C + [H][H],22.7